# Computed heats of reaction (gas phase, 298.15 K, machine-learned potential, ±0.6 kcal/mol)

reaction	type	heat of reaction (kcal/mol)
CCCCCOCCl + hydrogen chloride (Cl) ⇌ CCCCCOC + chlorine (ClCl)	reverse of the chlorination of a saturated carbon	32.6
COCCCCCCl + hydrogen chloride (Cl) ⇌ CCCCCOC + chlorine (ClCl)	reverse of the chlorination of a saturated carbon	29.1
SCCCCCCl + hydrogen chloride (Cl) ⇌ CCCCCS + chlorine (ClCl)	reverse of the chlorination of a saturated carbon	28.8
CCCC(Cl)CS + hydrogen chloride (Cl) ⇌ CCCCCS + chlorine (ClCl)	reverse of the chlorination of a saturated carbon	31.8
butane (CCCC) + CC[N+](=O)[O-] ⇌ CCCCC[N+](=O)[O-] + methane (C)	reverse of the exchange of groups with methane	-3.3
ethane (CC) + CCCC[N+](=O)[O-] ⇌ CCCCC[N+](=O)[O-] + methane (C)	reverse of the exchange of groups with methane	-2.7